Geometry and vibrations, calculated (gas phase, Å, at the energy minimum)

CC(C)C1(C(C)C)COCS[C@H]2CSC[C@@H]21, C13H24OS2:

40
C13H24OS2
C 0.367 1.553 2.352
C -0.132 0.161 1.951
C 0.713 -0.878 2.692
C -0.291 -0.047 0.397
C -0.487 -1.568 0.106
C -0.367 -2.021 -1.351
C -1.802 -2.108 0.671
C -1.573 0.732 0.054
O -1.989 0.531 -1.291
C -1.898 1.649 -2.124
S -0.266 2.448 -2.078
C 0.756 0.966 -1.845
C 2.152 1.310 -2.344
S 3.222 -0.010 -1.732
C 2.220 -0.262 -0.231
C 0.924 0.570 -0.356
H -0.123 2.359 1.808
H 0.179 1.708 3.414
H 1.443 1.649 2.198
H -1.143 0.071 2.358
H 0.799 -0.582 3.738
H 0.272 -1.872 2.671
H 1.724 -0.947 2.291
H 0.314 -2.083 0.638
H -0.500 -3.104 -1.388
H -1.132 -1.567 -1.976
H 0.611 -1.805 -1.780
H -2.651 -1.761 0.083
H -1.966 -1.823 1.710
H -1.796 -3.197 0.626
H -1.433 1.796 0.247
H -2.384 0.380 0.690
H -2.109 1.289 -3.128
H -2.617 2.431 -1.858
H 0.338 0.166 -2.450
H 2.475 2.276 -1.953
H 2.200 1.336 -3.429
H 2.791 0.051 0.641
H 2.028 -1.327 -0.145
H 1.130 1.529 0.122

Vibrational wavenumbers, cm⁻¹: 53, 83, 110, 122, 140, 162, 166, 184, 228, 230, 256, 267, 278, 292, 305, 316, 324, 342, 354, 366, 376, 424, 437, 442, 466, 512, 529, 547, 617, 710, 738, 749, 765, 822, 858, 863, 916, 917, 934, 940, 945, 955, 972, 977, 982, 995, 1010, 1041, 1060, 1077, 1107, 1126, 1138, 1146, 1152, 1181, 1203, 1206, 1214, 1225, 1238, 1260, 1270, 1287, 1318, 1330, 1345, 1350, 1356, 1365, 1380, 1391, 1400, 1406, 1411, 1418, 1424, 1434, 1486, 1492, 1499, 1500, 1502, 1504, 1509, 1515, 1519, 1521, 1524, 1536, 3014, 3016, 3032, 3035, 3038, 3043, 3045, 3054, 3063, 3064, 3075, 3100, 3102, 3103, 3109, 3110, 3114, 3114, 3119, 3125, 3130, 3137, 3139, 3144
Zero-point energy: 935.3 kJ/mol
Entropy at 298.15 K (vibrations below 60 cm^-1 counted as 60): 536.5 J/(mol K)
Rotational constants (GHz): 0.499, 0.417, 0.332

NC[N@]1C[C@@H]1c1ccncc1, C8H11N3:

22
C8H11N3
N 0.736 2.176 1.168
C 1.592 1.289 0.427
N 1.742 -0.030 1.049
C 2.087 -1.111 0.133
C 0.725 -1.053 0.717
C -0.489 -0.721 -0.075
C -1.700 -0.551 0.598
C -2.842 -0.218 -0.117
N -2.864 -0.046 -1.442
C -1.708 -0.222 -2.083
C -0.512 -0.559 -1.458
H -0.216 1.835 1.159
H 1.034 2.215 2.134
H 2.593 1.715 0.381
H 1.210 1.224 -0.597
H 2.196 -0.853 -0.914
H 2.794 -1.839 0.503
H 0.519 -1.696 1.563
H -1.750 -0.680 1.671
H -3.785 -0.083 0.396
H -1.737 -0.091 -3.157
H 0.376 -0.702 -2.055

Vibrational wavenumbers, cm⁻¹: 37, 71, 134, 180, 250, 284, 313, 377, 387, 447, 494, 529, 624, 677, 747, 750, 778, 844, 870, 886, 918, 945, 982, 992, 1005, 1010, 1028, 1091, 1103, 1107, 1128, 1150, 1177, 1217, 1245, 1254, 1269, 1317, 1356, 1395, 1403, 1415, 1448, 1508, 1515, 1536, 1605, 1647, 1671, 3022, 3091, 3115, 3150, 3172, 3175, 3190, 3204, 3210, 3509, 3596
Zero-point energy: 487.8 kJ/mol
Entropy at 298.15 K (vibrations below 60 cm^-1 counted as 60): 404.9 J/(mol K)
Rotational constants (GHz): 2.010, 0.796, 0.726

Cn1cncc1[N+](=O)[O-], C4H5N3O2:

14
C4H5N3O2
C -1.125 -1.320 -0.410
N -0.465 -0.196 0.235
C -0.886 0.407 1.370
N -0.108 1.401 1.756
C 0.882 1.459 0.825
C 0.678 0.483 -0.118
N 1.460 0.180 -1.266
O 2.451 0.869 -1.456
O 1.093 -0.746 -1.986
H -2.004 -1.556 0.183
H -0.462 -2.177 -0.448
H -1.420 -1.058 -1.421
H -1.776 0.078 1.878
H 1.683 2.175 0.859

Vibrational wavenumbers, cm⁻¹: 62, 169, 205, 227, 230, 347, 443, 547, 599, 665, 710, 759, 840, 852, 891, 926, 1092, 1145, 1159, 1189, 1263, 1303, 1379, 1396, 1429, 1464, 1491, 1522, 1536, 1563, 1589, 3077, 3168, 3172, 3257, 3281
Zero-point energy: 268.9 kJ/mol
Entropy at 298.15 K (vibrations below 60 cm^-1 counted as 60): 362.3 J/(mol K)
Rotational constants (GHz): 2.865, 1.675, 1.064

CCc1cc(SC)cc(O)n1, C8H11NOS:

22
C8H11NOS
C 1.268 -2.593 1.897
C 1.939 -1.545 1.013
C 0.929 -0.729 0.262
C 0.709 0.603 0.554
C -0.275 1.308 -0.158
S -0.502 2.989 0.264
C -1.846 3.484 -0.818
C -0.994 0.643 -1.136
C -0.682 -0.702 -1.349
O -1.372 -1.358 -2.306
N 0.233 -1.383 -0.690
H 2.011 -3.202 2.409
H 0.639 -2.117 2.648
H 0.641 -3.248 1.294
H 2.587 -2.040 0.288
H 2.561 -0.884 1.616
H 1.287 1.095 1.323
H -2.042 4.528 -0.586
H -1.562 3.400 -1.864
H -2.742 2.901 -0.620
H -1.762 1.107 -1.731
H -1.024 -2.257 -2.308

Vibrational wavenumbers, cm⁻¹: 42, 59, 126, 167, 169, 213, 223, 246, 282, 296, 350, 410, 512, 512, 544, 579, 604, 681, 746, 756, 797, 846, 858, 870, 965, 976, 989, 1007, 1043, 1096, 1098, 1131, 1194, 1264, 1275, 1308, 1338, 1358, 1391, 1409, 1463, 1477, 1490, 1495, 1504, 1506, 1521, 1607, 1655, 3043, 3050, 3052, 3097, 3120, 3132, 3142, 3152, 3193, 3237, 3788
Zero-point energy: 469.3 kJ/mol
Entropy at 298.15 K (vibrations below 60 cm^-1 counted as 60): 440.0 J/(mol K)
Rotational constants (GHz): 1.481, 0.618, 0.454

O=C1OC[C@H](CO)[C@@H]1Cl, C5H7ClO3:

16
C5H7ClO3
O -2.932 -1.061 1.308
C -2.010 -0.607 0.704
O -2.136 0.312 -0.278
C -0.846 0.675 -0.805
C 0.148 0.282 0.283
C 1.567 0.118 -0.204
O 1.975 1.399 -0.662
C -0.529 -0.932 0.888
Cl -0.206 -2.438 -0.026
H -0.675 0.117 -1.726
H -0.859 1.738 -1.014
H 0.139 1.060 1.052
H 1.604 -0.618 -1.009
H 2.205 -0.233 0.613
H 2.848 1.323 -1.049
H -0.293 -1.135 1.925

Vibrational wavenumbers, cm⁻¹: 80, 96, 155, 189, 200, 249, 276, 369, 453, 521, 632, 693, 703, 793, 881, 900, 961, 1061, 1066, 1084, 1100, 1170, 1193, 1226, 1235, 1264, 1275, 1289, 1341, 1366, 1414, 1466, 1525, 1534, 1858, 3022, 3044, 3069, 3079, 3160, 3165, 3862
Zero-point energy: 323.1 kJ/mol
Entropy at 298.15 K (vibrations below 60 cm^-1 counted as 60): 388.7 J/(mol K)
Rotational constants (GHz): 2.077, 1.092, 0.811

CO/C=C/[C@H](C=O)c1ccc(N)cc1, C11H13NO2:

27
C11H13NO2
C 3.725 2.081 -0.874
O 2.365 2.094 -1.264
C 1.533 1.325 -0.525
C 1.856 0.562 0.522
C 0.846 -0.248 1.285
C 1.374 -1.632 1.618
O 2.457 -2.056 1.299
C -0.502 -0.394 0.619
C -1.628 0.265 1.103
C -2.862 0.138 0.477
C -3.001 -0.668 -0.654
N -4.222 -0.753 -1.322
C -1.874 -1.336 -1.142
C -0.647 -1.198 -0.512
H 4.246 2.733 -1.566
H 4.136 1.072 -0.933
H 3.840 2.456 0.145
H 0.520 1.394 -0.898
H 2.876 0.487 0.867
H 0.670 0.213 2.267
H 0.670 -2.256 2.197
H -1.541 0.896 1.978
H -3.723 0.668 0.864
H -5.027 -0.576 -0.746
H -4.338 -1.588 -1.872
H -1.964 -1.962 -2.021
H 0.216 -1.717 -0.912

Vibrational wavenumbers, cm⁻¹: 34, 52, 62, 66, 96, 147, 204, 215, 255, 277, 284, 300, 340, 359, 398, 417, 443, 535, 556, 608, 624, 645, 711, 746, 770, 824, 832, 842, 848, 937, 956, 975, 976, 988, 1024, 1035, 1088, 1099, 1144, 1184, 1199, 1202, 1212, 1254, 1275, 1308, 1309, 1326, 1349, 1360, 1371, 1415, 1472, 1476, 1502, 1517, 1559, 1632, 1657, 1675, 1709, 1776, 2924, 2980, 3022, 3090, 3159, 3167, 3168, 3182, 3185, 3206, 3207, 3571, 3674
Zero-point energy: 580.1 kJ/mol
Entropy at 298.15 K (vibrations below 60 cm^-1 counted as 60): 494.4 J/(mol K)
Rotational constants (GHz): 1.051, 0.388, 0.326